**Bond dissociation enthalpies (computed, isolated molecules, 298.15 K, machine-learned potential, ±2 kJ/mol)**

C=CC(=O)OCOC:

| bond | radicals formed | bond dissociation enthalpy (kJ/mol) |
| --- | --- | --- |
| C-C | [CH]=C (vinyl radical) + COCO[C]=O | 431.7 |
| C-O | C=C[C]=O + COC[O] | 401.6 |
| C-O | C=CC([O])=O + [CH2]OC | 375.0 |
| C-O | [CH2]OC(=O)C=C + C[O] (methoxy radical) | 368.5 |
| C-O | C=CC(=O)OC[O] + [CH3] (methyl radical) | 345.2 |
| C-H | [CH]=CC(=O)OCOC + [H] (hydrogen atom) | 468.0 |
| C-H | C=[C]C(=O)OCOC + [H] (hydrogen atom) | 470.0 |
| C-H | C=CC(=O)O[CH]OC + [H] (hydrogen atom) | 408.1 |
| C-H | [CH2]OCOC(=O)C=C + [H] (hydrogen atom) | 410.2 |

C=CC(=O)OCOC(C)=O:

| bond | radicals formed | bond dissociation enthalpy (kJ/mol) |
| --- | --- | --- |
| C-C | [CH]=C (vinyl radical) + CC(=O)OCO[C]=O | 438.4 |
| C-O | C=C[C]=O + CC(=O)OC[O] | 401.1 |
| C-O | C=CC([O])=O + [CH2]OC(C)=O | 377.0 |
| C-O | [CH2]OC(=O)C=C + CC([O])=O | 372.1 |
| C-O | C=CC(=O)OC[O] + C[C]=O (acetyl radical) | 402.9 |
| C-C | C=CC(=O)OCO[C]=O + [CH3] (methyl radical) | 397.5 |
| C-H | [CH]=CC(=O)OCOC(C)=O + [H] (hydrogen atom) | 468.3 |
| C-H | C=[C]C(=O)OCOC(C)=O + [H] (hydrogen atom) | 470.6 |
| C-H | C=CC(=O)O[CH]OC(C)=O + [H] (hydrogen atom) | 419.1 |
| C-H | [CH2]C(=O)OCOC(=O)C=C + [H] (hydrogen atom) | 411.4 |

C=CC(=O)OCOc1ccccc1:

| bond | radicals formed | bond dissociation enthalpy (kJ/mol) |
| --- | --- | --- |
| C-C | [CH]=C (vinyl radical) + O=[C]OCOc1ccccc1 | 436.3 |
| C-O | C=C[C]=O + [O]COc1ccccc1 | 404.9 |
| C-O | C=CC([O])=O + [CH2]Oc1ccccc1 | 376.8 |
| C-O | [CH2]OC(=O)C=C + [O]c1ccccc1 (phenoxy radical) | 286.7 |
| C-O | C=CC(=O)OC[O] + [c]1ccccc1 (phenyl radical) | 416.6 |
| C-H | [CH]=CC(=O)OCOc1ccccc1 + [H] (hydrogen atom) | 469.8 |
| C-H | C=[C]C(=O)OCOc1ccccc1 + [H] (hydrogen atom) | 470.5 |
| C-H | C=CC(=O)O[CH]Oc1ccccc1 + [H] (hydrogen atom) | 412.2 |
| C-H | C=CC(=O)OCOc1[c]cccc1 + [H] (hydrogen atom) | 473.4 |
| C-H | C=CC(=O)OCOc1c[c]ccc1 + [H] (hydrogen atom) | 470.8 |
| C-H | C=CC(=O)OCOc1cc[c]cc1 + [H] (hydrogen atom) | 475.6 |

C=CC(=O)OCS(C)(=O)=O:

| bond | radicals formed | bond dissociation enthalpy (kJ/mol) |
| --- | --- | --- |
| C-C | [CH]=C (vinyl radical) + CS(=O)(=O)CO[C]=O | 445.2 |
| C-O | C=C[C]=O + CS(=O)(=O)C[O] | 416.1 |
| C-O | C=CC([O])=O + [CH2]S(C)(=O)=O | 368.1 |
| C-S | [CH2]OC(=O)C=C + C[S](=O)=O | 278.7 |
| C-S | C=CC(=O)OC[S](=O)=O + [CH3] (methyl radical) | 300.6 |
| C-H | [CH]=CC(=O)OCS(C)(=O)=O + [H] (hydrogen atom) | 470.9 |
| C-H | C=[C]C(=O)OCS(C)(=O)=O + [H] (hydrogen atom) | 473.6 |
| C-H | C=CC(=O)O[CH]S(C)(=O)=O + [H] (hydrogen atom) | 415.1 |
| C-H | [CH2]S(=O)(=O)COC(=O)C=C + [H] (hydrogen atom) | 436.9 |

C=CC(=O)OCSC:

| bond | radicals formed | bond dissociation enthalpy (kJ/mol) |
| --- | --- | --- |
| C-C | [CH]=C (vinyl radical) + CSCO[C]=O | 435.3 |
| C-O | C=C[C]=O + CSC[O] | 402.7 |
| C-O | C=CC([O])=O + [CH2]SC | 337.8 |
| C-S | [CH2]OC(=O)C=C + C[S] | 297.2 |
| C-S | C=CC(=O)OC[S] + [CH3] (methyl radical) | 305.6 |
| C-H | [CH]=CC(=O)OCSC + [H] (hydrogen atom) | 467.6 |
| C-H | C=[C]C(=O)OCSC + [H] (hydrogen atom) | 467.9 |
| C-H | C=CC(=O)O[CH]SC + [H] (hydrogen atom) | 391.8 |
| C-H | [CH2]SCOC(=O)C=C + [H] (hydrogen atom) | 398.2 |

C=CC(=O)OCc1ccc(C#N)cc1:

| bond | radicals formed | bond dissociation enthalpy (kJ/mol) |
| --- | --- | --- |
| C-C | [CH]=C (vinyl radical) + N#Cc1ccc(CO[C]=O)cc1 | 440.7 |
| C-O | C=C[C]=O + N#Cc1ccc(C[O])cc1 | 416.9 |
| C-O | C=CC([O])=O + [CH2]c1ccc(C#N)cc1 | 317.4 |
| C-C | [CH2]OC(=O)C=C + N#Cc1cc[c]cc1 | 426.0 |
| C-C | C=CC(=O)OCc1cc[c]cc1 + [C]#N | 559.4 |
| C-H | [CH]=CC(=O)OCc1ccc(C#N)cc1 + [H] (hydrogen atom) | 470.9 |
| C-H | C=[C]C(=O)OCc1ccc(C#N)cc1 + [H] (hydrogen atom) | 470.6 |
| C-H | C=CC(=O)O[CH]c1ccc(C#N)cc1 + [H] (hydrogen atom) | 357.4 |
| C-H | C=CC(=O)OCc1[c]cc(C#N)cc1 + [H] (hydrogen atom) | 474.9 |
| C-H | C=CC(=O)OCc1c[c]c(C#N)cc1 + [H] (hydrogen atom) | 479.4 |

C=CC(=O)OCc1ccc(N)cc1:

| bond | radicals formed | bond dissociation enthalpy (kJ/mol) |
| --- | --- | --- |
| C-C | [CH]=C (vinyl radical) + Nc1ccc(CO[C]=O)cc1 | 435.1 |
| C-O | C=C[C]=O + Nc1ccc(C[O])cc1 | 419.1 |
| C-O | C=CC([O])=O + [CH2]c1ccc(N)cc1 | 320.8 |
| C-C | [CH2]OC(=O)C=C + Nc1cc[c]cc1 | 430.4 |
| C-N | C=CC(=O)OCc1cc[c]cc1 + [NH2] (amino radical) | 437.5 |
| C-H | [CH]=CC(=O)OCc1ccc(N)cc1 + [H] (hydrogen atom) | 469.4 |
| C-H | C=[C]C(=O)OCc1ccc(N)cc1 + [H] (hydrogen atom) | 469.4 |
| C-H | C=CC(=O)O[CH]c1ccc(N)cc1 + [H] (hydrogen atom) | 359.4 |
| C-H | C=CC(=O)OCc1[c]cc(N)cc1 + [H] (hydrogen atom) | 471.1 |
| C-H | C=CC(=O)OCc1c[c]c(N)cc1 + [H] (hydrogen atom) | 473.8 |
| N-H | C=CC(=O)OCc1ccc([NH])cc1 + [H] (hydrogen atom) | 381.4 |

C=CC(=O)OCc1ccc([N+](=O)[O-])cc1:

| bond | radicals formed | bond dissociation enthalpy (kJ/mol) |
| --- | --- | --- |
| C-C | [CH]=C (vinyl radical) + O=[C]OCc1ccc([N+](=O)[O-])cc1 | 441.0 |
| C-O | C=C[C]=O + [O]Cc1ccc([N+](=O)[O-])cc1 | 416.9 |
| C-O | C=CC([O])=O + [CH2]c1ccc([N+](=O)[O-])cc1 | 317.2 |
| C-C | [CH2]OC(=O)C=C + O=[N+]([O-])c1cc[c]cc1 | 426.5 |
| C-H | [CH]=CC(=O)OCc1ccc([N+](=O)[O-])cc1 + [H] (hydrogen atom) | 470.8 |
| C-H | C=[C]C(=O)OCc1ccc([N+](=O)[O-])cc1 + [H] (hydrogen atom) | 470.7 |
| C-H | C=CC(=O)O[CH]c1ccc([N+](=O)[O-])cc1 + [H] (hydrogen atom) | 356.5 |
| C-H | C=CC(=O)OCc1[c]cc([N+](=O)[O-])cc1 + [H] (hydrogen atom) | 475.2 |
| C-H | C=CC(=O)OCc1c[c]c([N+](=O)[O-])cc1 + [H] (hydrogen atom) | 483.6 |
| C-N | C=CC(=O)OCc1cc[c]cc1 + O=[N+][O-] | 307.6 |